## Calculated acidities (isolated molecules, 298.15 K, ±0.02 eV)

### CC(=O)Nc1c[nH]c(-c2ccccc2)n1

ion formed: atom | deprotonation enthalpy (eV)
CC(=O)Nc1c[n-]c(-c2ccccc2)n1: N | 14.595
CC(=O)[N-]c1c[nH]c(-c2ccccc2)n1: N | 15.264
[CH2-]C(=O)Nc1c[nH]c(-c2ccccc2)n1: C | 16.079

### C#CCC(O)=CN(C)C

C#CCC([O-])=CN(C)C: O | 15.397
[C-]#CCC(O)=CN(C)C: C | 16.125